Geometry, computed (isolated molecules, Å, at the energy minimum)

C=C[C@H](O/C=C/C)C(N)=O, C7H11NO2

21
C7H11NO2
O 2.3655 1.0460 -0.8404
C -1.0963 1.3562 0.7326
H 1.0926 -0.0044 1.0897
H 0.1666 -3.2145 0.0820
H 0.9146 0.8271 -2.8944
H -3.1629 1.8293 1.0624
H -2.2000 3.1724 0.4456
C 1.2316 -3.0397 0.1049
C 1.3793 0.3484 -0.9765
H -2.3607 -0.3107 0.4226
C 1.7290 -1.8076 0.1508
O -0.4653 -0.8916 0.0672
C 0.9030 -0.5560 0.1654
H -0.1783 -0.2945 -2.1346
H 2.7969 -1.6318 0.1739
H -0.0846 1.7402 0.7113
H 1.8905 -3.8948 0.0942
N 0.6668 0.2444 -2.1169
H -2.0468 2.6863 2.1247
C -1.3546 0.0856 0.4240
C -2.1867 2.3095 1.1115

Rotational constants (GHz): 1.814, 0.934, 0.728

C=C[C@H](O/C=C/C)C1CC1, C9H14O

24
C9H14O
H -2.5988 0.5272 -0.2073
H 0.8416 -3.5988 -1.4023
C -1.5314 0.7017 -0.2488
C 0.2913 -2.9360 0.6536
C 0.5584 -0.4132 0.0171
H -1.7687 3.8858 -0.2080
C 1.0334 -1.8452 -0.0609
C 1.1133 0.2564 1.2397
H 2.4769 1.6058 2.1137
C 0.2723 -2.8662 -0.8511
H 2.1118 -1.9235 -0.0746
H 0.7178 -0.1030 2.1831
H 0.8826 0.1224 -0.8815
H 2.4614 1.5477 0.2678
C -1.0368 1.8987 -0.5675
H -2.9806 2.7676 -0.8320
C 2.0649 1.1854 1.2082
H -0.6487 -2.5448 -1.3114
C -1.9315 3.0543 -0.8947
O -0.8644 -0.4443 0.0545
H -0.6193 -2.6606 1.1625
H 0.8709 -3.7164 1.1214
H -1.7457 3.4273 -1.9025
H 0.0293 2.0717 -0.5791

Rotational constants (GHz): 2.030, 0.827, 0.643

C=C[C@H](O/C=C/C)P(C)C, C8H15OP

25
C8H15OP
H 3.8325 -1.5099 -0.4725
H -3.4366 -2.0657 0.1250
H 0.5501 3.5423 -0.1217
C 0.3845 2.4842 -0.2602
H -3.7743 0.4033 -1.3705
P -2.3648 0.0569 0.5551
H -1.7714 -2.0767 -0.4983
H 0.7231 2.0322 -1.1817
H 1.6541 -1.2515 -1.3689
H -2.0874 -2.2561 1.2426
H 4.3658 -0.1321 0.4909
H -0.1633 -0.2250 1.4677
H -0.5447 2.2227 1.6036
H -2.5488 1.6668 -1.2487
H 3.8601 -1.6128 1.2867
H -2.1048 0.0687 -1.8851
C 3.6488 -0.9523 0.4451
C -2.4097 -1.7625 0.3264
H 1.9524 0.1567 1.3447
C -2.7230 0.5956 -1.1599
C 2.2418 -0.4425 0.4922
C -0.5149 0.2960 0.5690
O 0.0657 -0.3085 -0.5764
C -0.2087 1.7574 0.6839
C 1.3734 -0.6872 -0.4890

Rotational constants (GHz): 1.770, 0.685, 0.570

C=C[C@H](O/C=C/C)c1ccccc1, C12H14O

27
C12H14O
C -0.8612 -1.3688 -2.1652
C -2.1828 1.6358 1.6910
O 0.8270 -1.6928 -0.5950
C -1.2121 -0.4593 0.9947
H -0.3428 -2.0472 -2.8321
H -1.8745 3.2925 0.3605
H 0.7042 0.0035 -1.7425
C 2.4097 -0.0712 0.2808
C 0.0352 -0.6642 -1.1847
H -2.3165 -0.1904 2.8114
H 4.4073 0.7153 0.3845
C -0.7154 0.1455 -0.1571
H -2.7182 -0.5394 -1.6035
H 4.1598 -0.7651 1.3083
C -1.9392 0.2843 1.9166
C -0.9581 1.4979 -0.3775
H -0.5704 1.9711 -1.2716
C 3.6957 0.1736 1.0084
H -2.7480 2.2124 2.4093
C 1.9576 -1.3061 0.0588
H -1.0183 -1.5092 1.1651
H 3.5324 0.7712 1.9057
H -2.7446 -1.7419 -3.0087
C -1.6921 2.2424 0.5404
H 2.4980 -2.1765 0.4068
H 1.8456 0.7925 -0.0430
C -2.1782 -1.2059 -2.2614

Rotational constants (GHz): 0.956, 0.663, 0.471

C=C[C@H](O/C=C/C1CC1)C(F)(F)F, C9H11F3O

24
C9H11F3O
H -0.3515 3.2821 0.3812
F 0.5641 -2.9847 2.7536
O 1.3894 -1.3393 -0.2359
C -0.8303 -2.0110 0.4495
C -0.1002 3.3552 -0.6666
C 0.3062 2.0825 -1.3640
C 1.2460 -2.7098 1.6379
H -0.8759 -2.7135 -0.3729
H 1.9572 -0.0443 -1.6626
C 1.2318 -0.1380 -0.8674
H -1.1640 3.1960 -2.6134
H 1.0602 2.1808 -2.1330
F 1.3341 -3.8330 0.9261
H -0.3934 0.7034 0.1820
F 2.4783 -2.3550 1.9958
C 0.5498 -1.5965 0.8649
H 0.3992 4.2680 -0.9523
C -1.0299 2.7163 -1.6564
C -1.9329 -1.5748 1.0505
H -2.9108 -1.9136 0.7433
H -1.9042 2.2118 -1.2725
C 0.3472 0.8232 -0.5979
H 0.5146 -0.7347 1.5386
H -1.8849 -0.8710 1.8715

Rotational constants (GHz): 1.585, 0.370, 0.338

C=C[C@H](O/C=C/C1CC1)C1CC1, C11H16O

28
C11H16O
C -0.3312 -2.9802 2.4753
H 1.2358 -1.6914 0.5837
C -0.4104 2.9269 0.6099
C 0.5706 -0.8436 0.4940
H -0.2496 2.2241 -2.6870
H 1.5263 2.3839 -0.0059
H 0.5295 -0.7435 -3.0404
C 0.4647 2.1672 -0.0437
C -1.7471 -2.4790 2.5582
H -1.4713 2.7113 0.5776
O 0.8679 -0.1367 -0.6273
H -0.9794 0.7674 -0.7677
H -0.3936 -1.0557 3.5276
H -2.3401 -2.5280 1.6573
C 0.3072 1.3519 -2.3729
C -0.3826 -0.6105 1.3997
H -1.0170 0.2615 1.3283
H 0.0622 0.4207 -4.3691
C 0.0775 1.0121 -0.9190
C 0.5051 0.2745 -3.3961
H -2.2898 -2.6318 3.4783
H 1.9976 1.9037 -3.7011
H -0.0963 3.7810 1.1920
C 1.6576 1.1593 -2.9980
H 2.4241 0.7096 -2.3863
C -0.5976 -1.5048 2.5634
H 0.0843 -3.4712 3.3418
H -0.0043 -3.3787 1.5274

Rotational constants (GHz): 1.651, 0.466, 0.396